Geometry (calculated, gas phase, Å, at the energy minimum)

19
C8H9NS
C 1.8127 -0.2596 1.1560
H 1.9025 3.1141 0.8586
C 2.2064 1.0540 1.3862
S -1.7485 -3.0217 -0.4505
H -1.6585 -0.9623 0.6850
C 0.7950 -0.5387 0.2506
H -3.2667 -1.2272 -0.0161
H 0.1202 2.6188 -0.7760
H 2.3010 -1.0706 1.6773
H 0.5145 -1.5639 0.0519
H -0.8169 0.8717 -2.3425
C 1.5929 2.0921 0.6924
N -1.9265 -0.4932 -1.3915
C -0.9063 0.2715 -1.4382
C 0.1637 0.4995 -0.4383
C -2.1992 -1.2805 -0.2091
H -2.4694 -3.1846 -1.5654
C 0.5879 1.8135 -0.2241
H 2.9951 1.2670 2.0937

Structure: SC/N=C\c1ccccc1

47
C14H23FN8O
C 0.3978 -0.8930 -0.3628
C 1.3547 2.2049 0.7740
H -0.8579 -3.3587 1.9859
C 0.6368 3.5346 0.6617
H 3.4803 -1.9772 -1.6778
N -1.1657 -2.3998 1.8841
C 1.8714 -1.2046 -0.4965
H -0.1160 3.4823 -0.1249
C 2.4334 -1.7125 -1.7533
H 2.2928 -2.2516 -3.7754
H 0.1799 -3.0447 -0.1371
H 0.6827 2.0598 2.6724
C -1.4465 1.8440 -2.1383
H 0.7454 -1.5646 -3.0168
N -0.0377 0.0359 -1.4125
F 0.0029 3.8750 1.8466
N 2.8760 -1.3999 2.7903
N 2.7157 -1.1468 0.4739
H -1.8806 1.3356 -3.0066
H 0.7218 0.6930 -1.5590
H -1.9110 -2.2573 2.5543
C -1.6405 -2.1521 0.5200
N 1.9562 0.2559 3.7208
C 2.3980 -0.6833 1.7384
O 2.0186 1.7896 -0.1612
H 1.3730 4.3008 0.4285
H 0.2575 -0.4583 0.6320
H -0.4805 2.2450 -2.4518
N -2.2423 2.9663 -1.6394
H -0.7542 -2.3413 -1.4445
H -2.3317 -2.9319 0.1761
C -2.3980 -0.8210 0.5312
C -1.2068 0.8210 -1.0356
H -3.4163 -1.0179 0.8728
H 3.3868 -2.2638 2.7342
N 2.5865 -0.8558 3.9700
H -1.0284 1.3807 -0.1034
H -2.5814 -0.7204 -1.6406
H -2.3457 3.6661 -2.3618
N 1.1717 1.5595 1.9457
C -0.4338 -2.1842 -0.4150
C 1.7783 -1.8577 -2.9107
H -3.3088 0.6108 -0.7610
C 1.8239 0.4044 2.3780
H -3.1790 2.6635 -1.4061
C -2.4391 -0.0497 -0.7891
H -1.9401 -0.1807 1.2908

Structure: C=C/C(=N/c1[nH]nnc1NC(=O)CF)[C@@H]1C[C@@H](N)CC[C@H](CN)N1

47
C14H23FN8O
C 1.0904 1.5966 2.8545
C 1.7993 0.6036 1.9349
C -0.3710 -0.4992 -2.6189
C 0.1007 2.5581 2.2061
C 0.1423 0.0571 0.0538
C 0.8181 -0.4172 1.3417
H -1.5962 -1.5526 1.5661
H 1.8570 2.1753 3.3706
H 0.5697 1.0137 3.6233
C -3.1515 -1.8326 0.1939
C 2.1514 -4.2899 -2.8080
H 2.4775 -0.4922 3.5174
H 2.2846 1.1492 1.1182
H -1.6265 3.8054 0.5393
H -0.9366 1.5253 -2.4327
N 2.8724 -0.0162 2.7142
H -2.6971 2.4482 0.1997
H -3.4947 -1.7219 -0.8248
H 0.6461 3.2884 1.5961
F 2.0458 -4.6395 -4.1432
H 3.3379 -0.7259 2.1624
C -0.9727 -0.8633 -0.4258
H -0.4071 3.1247 2.9868
C 1.5935 -2.9105 -2.5355
H 0.0944 -0.6707 2.1188
O 1.6500 -2.4522 -1.4084
N 1.0489 -2.2871 -3.6068
C -2.0707 2.9057 0.9720
H -3.3952 2.5313 2.4803
N -2.8006 3.2915 2.1766
N 0.3495 1.1128 -3.9867
H 0.3901 2.0516 -0.2054
H 1.1439 -2.7242 -4.5078
H -1.4121 1.0676 1.8145
H -3.4103 4.0743 1.9865
N -1.1642 -1.1247 -1.6687
H 1.3500 -1.3377 1.0912
N -0.3736 1.4360 0.0476
H 3.2015 -4.3017 -2.5258
N -0.4428 0.8100 -2.9428
N 0.9593 0.0138 -4.3322
C 0.5365 -0.9907 -3.5256
H 1.6013 -5.0152 -2.2125
C -0.9530 1.9221 1.3053
H -3.8253 -2.2604 0.9217
H 0.9075 0.0163 -0.7225
C -1.9184 -1.4527 0.5403

Structure: C=C/C(=N/c1[nH]nnc1NC(=O)CF)[C@@H]1C[C@H](N)CC[C@@H](CN)N1

25
C11H12O2
H -0.3869 -3.5705 -1.5817
C -0.5691 1.3342 -0.1885
H -2.8333 2.6317 2.9354
H 1.1495 1.1207 -2.3038
O -2.7964 3.0558 -0.1230
H -1.0959 1.5663 -1.1101
C 0.5684 0.4208 -0.2759
H 2.4671 0.2295 -1.3984
H -0.4224 -0.7648 -1.8673
C 1.0000 -2.0428 -0.9055
H -1.7636 3.9909 2.6370
C 1.4128 0.4196 -1.5263
C -2.1925 2.8141 0.9041
C 0.5290 -3.3033 -1.0852
C 0.4817 -0.7258 -1.2773
H -0.5387 1.7222 1.8880
H 1.4564 -5.2557 -0.4365
C 1.4901 -4.1822 -0.4863
H -3.4564 4.0684 2.0848
C -1.0191 1.9063 0.9346
C 2.4659 -3.3884 0.0108
H 1.0823 0.1880 0.6464
O 2.1861 -2.0760 -0.2356
H 3.3811 -3.5806 0.5381
C -2.5961 3.4218 2.2219

Structure: CC(=O)/C=C/[C@@H]1C[C@H]1c1ccco1

25
C11H12O2
H 4.2262 -2.0874 2.1805
H -2.9322 2.8097 1.7017
O 2.1017 -2.4807 0.9091
H 0.5172 0.8954 -0.6084
H -2.2580 1.5108 -2.3637
C -2.7454 2.7174 -0.5213
H -2.2916 -1.5452 -0.1100
C -2.3390 1.5809 -1.2935
H 3.6893 -0.4386 2.5914
C -2.7108 2.3193 0.7723
C 2.5900 -1.3698 1.0082
C 3.8669 -1.1452 1.7797
C 1.9992 -0.1555 0.4007
C -0.1514 -1.1565 -0.4436
H -3.0309 3.6892 -0.8821
C -2.0872 0.5821 -0.4076
H -1.0702 -2.1782 -2.1938
C -0.8812 -1.2050 -1.7694
O -2.3089 1.0236 0.8650
C 0.8124 -0.0769 -0.2256
H 4.6230 -0.7048 1.1288
C -1.6354 -0.8052 -0.5472
H -0.6476 -0.4272 -2.4818
H 0.0790 -2.1025 0.0151
H 2.5851 0.7502 0.4955

Structure: CC(=O)/C=C\[C@@H]1C[C@@H]1c1ccco1

25
C11H12O2
C -1.1630 -1.4367 -0.3877
H -1.9311 1.9054 -0.7483
H 1.5395 1.4537 0.7421
C -1.6995 0.9394 -1.1694
C 1.5376 1.9756 -0.1991
C -0.3679 -2.1197 1.9017
H 0.0490 -3.0305 3.7893
H 3.0739 3.6147 0.0106
H 2.3245 4.1276 -2.5646
H -0.1034 0.0284 -2.3816
C 0.7648 1.6744 -1.2739
C 2.3406 3.0990 -0.5829
C 1.9965 3.3863 -1.8602
C -0.8895 -0.0006 -0.3077
O 0.0955 -1.0493 2.2513
H -1.5911 -1.7770 -1.3268
H -1.3858 -3.6832 2.9554
C -0.3695 -3.3100 2.8282
O 1.0338 2.5318 -2.3020
C -0.9511 -2.3636 0.5616
C -0.2674 0.6614 -1.5191
H -0.5638 0.3699 0.6488
H -1.2296 -3.3877 0.3483
H -2.4606 0.5081 -1.8031
H 0.2176 -4.1174 2.3888

Structure: CC(=O)/C=C\[C@@H]1C[C@H]1c1ccco1